**Dissociation curves, computed (gas phase, molecules kept rigid in the shapes that they have in contact, zero with the same shapes far apart, machine-learned potential, ±0.4 kJ/mol)**

**O=[N+]([O-])/C=C/F and CF, C···F**

distance (Å)	energy (kJ/mol)
2.80	-3
3.00	-10
3.20	-12
3.40	-11
3.60	-9
3.90	-7
4.20	-5
4.70	-3
5.20	-2
6.20	-1
7.20	-1
9.20	0

**COCC1C=C1 and CC(N)=O, O···H**

distance (Å)	energy (kJ/mol)
1.51	-9
1.71	-28
1.91	-32
2.11	-30
2.31	-26
2.61	-19
2.91	-14
3.41	-8
3.91	-5
4.91	-2
5.91	-1
7.91	0

**CSCC(=O)F and c1ccncc1, S···C**

distance (Å)	energy (kJ/mol)
3.27	-11
3.47	-20
3.67	-22
3.87	-21
4.07	-18
4.37	-14
4.67	-11
5.17	-7
5.67	-4
6.67	-2
7.67	-1
9.67	0

**O=C=NCCF and CNC, C···N**

distance (Å)	energy (kJ/mol)
2.59	-15
2.79	-25
2.99	-27
3.19	-25
3.39	-23
3.69	-18
3.99	-14
4.49	-9
4.99	-6
5.99	-3
6.99	-1
8.99	-1

**CC(=O)SCBr and COC=O, Br···H**

distance (Å)	energy (kJ/mol)
2.71	-14
2.91	-23
3.11	-24
3.31	-23
3.51	-21
3.81	-17
4.11	-13
4.61	-9
5.11	-5
6.11	-2
7.11	-1
9.11	0

**c1cc[nH]c1 and C1CCCC1, C···C**

distance (Å)	energy (kJ/mol)
3.37	-5
3.57	-12
3.77	-14
3.97	-13
4.17	-11
4.47	-8
4.77	-6
5.27	-3
5.77	-2
6.77	-1
7.77	0
9.77	0